Computed acidities of CCC(Cl)CO (isolated molecules, 298.15 K, from a machine-learned potential, ±1.8 kJ/mol)

| ion formed | atom | deprotonation enthalpy (kJ/mol) |
| --- | --- | --- |
| CCC(Cl)C[O-] | O | 1533.9 |